Conformers (computed, gas phase, atoms numbered as in the SMILES, hydrogens last, machine-learned potential, ±0.1 kcal/mol)

COCC(=O)/C=C/[C@H](O)c1ccc(C#N)cc1

conformer: shape | ΔE (kcal/mol)
1: C1-O2-C3-C4 71°; O2-C3-C4-O5 -151°; C3-C4-C6-C7 -175°; C6-C7-C8-O9 4°; C7-C8-O9-H26 -178° | 0.00
2: C1-O2-C3-C4 180°; O2-C3-C4-O5 -173°; C3-C4-C6-C7 178°; C6-C7-C8-O9 -123°; C7-C8-O9-H26 53° | 0.06
3: C1-O2-C3-C4 72°; O2-C3-C4-O5 -154°; C3-C4-C6-C7 -173°; C6-C7-C8-O9 11°; C7-C8-O9-H26 56° | 0.33
4: C1-O2-C3-C4 73°; O2-C3-C4-O5 -153°; C3-C4-C6-C7 178°; C6-C7-C8-O9 -123°; C7-C8-O9-H26 54° | 0.43
5: C1-O2-C3-C4 74°; O2-C3-C4-O5 -3°; C3-C4-C6-C7 176°; C6-C7-C8-O9 1°; C7-C8-O9-H26 -177° | 0.53

COCC(=O)/C=C\[C@H](O)c1ccc(C#N)cc1

1: C1-O2-C3-C4 179°; O2-C3-C4-O5 178°; C3-C4-C6-C7 -161°; C6-C7-C8-O9 -73°; C7-C8-O9-H26 71°; hydrogen bond O9-H···O5 1.96 Å | 0.00
2: C1-O2-C3-C4 -75°; O2-C3-C4-O5 1°; C3-C4-C6-C7 -160°; C6-C7-C8-O9 -73°; C7-C8-O9-H26 71°; hydrogen bond O9-H···O5 1.98 Å | 0.92
3: C1-O2-C3-C4 -73°; O2-C3-C4-O5 155°; C3-C4-C6-C7 166°; C6-C7-C8-O9 -143°; C7-C8-O9-H26 -179° | 0.95
4: C1-O2-C3-C4 180°; O2-C3-C4-O5 -176°; C3-C4-C6-C7 165°; C6-C7-C8-O9 -143°; C7-C8-O9-H26 179° | 0.97
5: C1-O2-C3-C4 -179°; O2-C3-C4-O5 175°; C3-C4-C6-C7 161°; C6-C7-C8-O9 -136°; C7-C8-O9-H26 66° | 1.17

COCC(=O)/C=C/[C@H](O)c1cccs1

1: C1-O2-C3-C4 -65°; O2-C3-C4-O5 139°; C3-C4-C6-C7 -6°; C6-C7-C8-O9 5°; C7-C8-O9-H23 -168° | 0.00
2: C1-O2-C3-C4 179°; O2-C3-C4-O5 178°; C3-C4-C6-C7 -179°; C6-C7-C8-O9 4°; C7-C8-O9-H23 -167° | 0.09
3: C1-O2-C3-C4 -74°; O2-C3-C4-O5 2°; C3-C4-C6-C7 -179°; C6-C7-C8-O9 4°; C7-C8-O9-H23 -169° | 0.22
4: C1-O2-C3-C4 179°; O2-C3-C4-O5 178°; C3-C4-C6-C7 -178°; C6-C7-C8-O9 6°; C7-C8-O9-H23 -164° | 0.73
5: C1-O2-C3-C4 71°; O2-C3-C4-O5 -155°; C3-C4-C6-C7 -170°; C6-C7-C8-O9 12°; C7-C8-O9-H23 57° | 0.89